## Deprotonation enthalpies (computed, gas phase, 298.15 K, from a machine-learned potential, ±0.02 eV)

### CC(=O)C1CC(O)CCC1=O

ion formed: atom, deprotonation enthalpy (eV)
- CC(=O)[C-]1CC(O)CCC1=O: C, 14.707
- [CH2-]C(=O)C1CC(O)CCC1=O: C, 15.031
- CC(=O)C1CC(O)C[CH-]C1=O: C, 15.407
- CC(=O)C1CC([O-])CCC1=O: O, 15.650

### CC(=O)C1CC(S)CCC1=O

- CC(=O)[C-]1CC(S)CCC1=O: C, 14.596
- CC(=O)C1CC([S-])CCC1=O: S, 14.698
- CC(=O)C1CC(S)C[CH-]C1=O: C, 15.275
- [CH2-]C(=O)C1CC(S)CCC1=O: C, 15.304

### CC(=O)C1CC([N+](=O)[O-])CCC1=O

- CC(=O)[C-]1CC([N+](=O)[O-])CCC1=O: C, 14.314
- CC(=O)C1CC([N+](=O)[O-])C[CH-]C1=O: C, 14.972
- CC(=O)C1C[C-]([N+](=O)[O-])CCC1=O: C, 14.982
- [CH2-]C(=O)C1CC([N+](=O)[O-])CCC1=O: C, 15.065

### CC(=O)C1CC(c2ccccc2)CCC1=O

- CC(=O)[C-]1CC(c2ccccc2)CCC1=O: C, 14.693
- CC(=O)C1CC(c2ccccc2)C[CH-]C1=O: C, 15.384
- [CH2-]C(=O)C1CC(c2ccccc2)CCC1=O: C, 15.409

### CC(=O)C1CCC(=O)C(Br)C1

- CC(=O)C1CCC(=O)[C-](Br)C1: C, 15.292
- CC(=O)C1C[CH-]C(=O)C(Br)C1: C, 15.390
- CC(=O)[C-]1CCC(=O)C(Br)C1: C, 15.413
- [CH2-]C(=O)C1CCC(=O)C(Br)C1: C, 15.432

### CC(=O)C1CCC(=O)C(C(N)=O)C1

- CC(=O)C1CCC(=O)[C-](C(N)=O)C1: C, 14.566
- CC(=O)C1C[CH-]C(=O)C(C(N)=O)C1: C, 15.080
- CC(=O)C1CCC(=O)C(C([NH-])=O)C1: N, 15.236
- [CH2-]C(=O)C1CCC(=O)C(C(N)=O)C1: C, 15.399
- CC(=O)[C-]1CCC(=O)C(C(N)=O)C1: C, 15.412

### CC(=O)C1CCC(=O)C(C2CC2)C1

- [CH2-]C(=O)C1CCC(=O)C(C2CC2)C1: C, 15.474
- CC(=O)[C-]1CCC(=O)C(C2CC2)C1: C, 15.552
- CC(=O)C1CCC(=O)[C-](C2CC2)C1: C, 15.607
- CC(=O)C1C[CH-]C(=O)C(C2CC2)C1: C, 15.788

### CC(=O)C1CCC(=O)C(C=O)C1

- CC(=O)C1CCC(=O)[C-](C=O)C1: C, 14.412
- CC(=O)C1C[CH-]C(=O)C(C=O)C1: C, 15.256
- [CH2-]C(=O)C1CCC(=O)C(C=O)C1: C, 15.285
- CC(=O)[C-]1CCC(=O)C(C=O)C1: C, 15.428

### CC(=O)C1CCC(=O)C(Cc2ccccc2)C1

- CC(=O)C1CCC(=O)[C-](Cc2ccccc2)C1: C, 15.413
- [CH2-]C(=O)C1CCC(=O)C(Cc2ccccc2)C1: C, 15.482
- CC(=O)[C-]1CCC(=O)C(Cc2ccccc2)C1: C, 15.500
- CC(=O)C1C[CH-]C(=O)C(Cc2ccccc2)C1: C, 15.589

### CC(=O)C1CCC(=O)C(Cl)C1

- [CH2-]C(=O)C1CCC(=O)C(Cl)C1: C, 15.303
- CC(=O)C1CCC(=O)[C-](Cl)C1: C, 15.321
- CC(=O)[C-]1CCC(=O)C(Cl)C1: C, 15.434
- CC(=O)C1C[CH-]C(=O)C(Cl)C1: C, 15.447

### CC(=O)C1CCC(=O)C(N(C)C)C1

- CC(=O)C1CCC(=O)[C-](N(C)C)C1: C, 15.543
- CC(=O)[C-]1CCC(=O)C(N(C)C)C1: C, 15.605
- [CH2-]C(=O)C1CCC(=O)C(N(C)C)C1: C, 15.613
- CC(=O)C1C[CH-]C(=O)C(N(C)C)C1: C, 15.638

### CC(=O)C1CCC(=O)C(N)C1

- [CH2-]C(=O)C1CCC(=O)C(N)C1: C, 15.472
- CC(=O)[C-]1CCC(=O)C(N)C1: C, 15.495
- CC(=O)C1C[CH-]C(=O)C(N)C1: C, 15.563
- CC(=O)C1CCC(=O)[C-](N)C1: C, 15.577
- CC(=O)C1CCC(=O)C([NH-])C1: N, 16.275